**Bonds broken and formed, computed (gas phase, 298.15 K, bond dissociation enthalpies in kJ/mol, machine-learned potential, ±3 kJ/mol)**

CC(=O)C1CCC(N)CC1C(F)(F)F + N → CC(=O)C1CCC(N)CC1N + FC(F)F; broken C-C in CC(=O)C1CCC(N)CC1C(F)(F)F 417.8, N-H in N 448.6; formed C-N in CC(=O)C1CCC(N)CC1N 367.2, C-H in FC(F)F 446.1; ΔH 866.4 - 813.3 = 53.1 kJ/mol